# Vibrations of O[C@@H](Cc1ccccc1)Cc1ccc(Cl)cc1, C15H15ClO, computed (isolated molecules, harmonic)

Harmonic vibrations (cm^-1): 24, 31, 37, 60, 65, 107, 159, 189, 254, 314, 328, 348, 354, 363, 376, 412, 418, 444, 462, 508, 549, 608, 629, 643, 677, 713, 734, 762, 813, 838, 845, 848, 861, 868, 912, 932, 966, 984, 988, 1005, 1019, 1025, 1036, 1050, 1062, 1090, 1111, 1119, 1122, 1166, 1175, 1196, 1199, 1232, 1233, 1237, 1273, 1311, 1322, 1329, 1340, 1343, 1364, 1392, 1434, 1438, 1483, 1487, 1496, 1530, 1534, 1619, 1632, 1646, 1654, 2987, 3043, 3048, 3097, 3100, 3166, 3171, 3174, 3179, 3186, 3195, 3208, 3210, 3211, 3808
Zero-point energy: 164.3 kcal/mol
Entropy at 298.15 K (vibrations below 60 cm^-1 counted as 60): 523.8 J/(mol K)
Rotational constants (GHz): 0.985, 0.164, 0.153